One bond to hydrogen stretched or pressed: calculated positions (Å) and forces (eV/Å, ±0.009); atoms in the order of the SMILES, hydrogens last

molecule	bond	relaxed length (Å)	length (Å)	force on H, away from its neighbour (eV/Å)	energy above the relaxed shape (eV)
FC1=CCC[C@H]1c1ccco1	C6–H17	1.091	0.961	6.284	0.360

FC1=CCC[C@H]1c1ccco1

atom x y z Fx Fy Fz
F1 0.930 2.501 0.771 0.015 0.004 0.002
C2 0.180 1.434 1.066 -0.090 -0.007 -0.018
C3 -1.055 1.463 1.552 -0.033 0.029 0.008
C4 -1.577 0.058 1.686 -0.020 -0.006 -0.001
C5 -0.306 -0.806 1.553 -0.059 0.030 -0.038
C6 0.712 0.064 0.777 -5.557 0.726 -2.152
C7 0.727 -0.205 -0.690 -0.092 0.022 -0.052
C8 0.199 0.428 -1.766 -0.018 0.023 -0.049
C9 0.544 -0.364 -2.910 -0.008 0.029 0.011
C10 1.254 -1.413 -2.437 0.010 -0.038 -0.025
O11 1.378 -1.336 -1.083 0.016 -0.011 0.029
H12 -1.614 2.360 1.770 0.008 -0.015 -0.001
H13 -2.082 -0.115 2.635 0.000 0.002 -0.002
H14 -2.297 -0.159 0.893 0.009 0.001 0.011
H15 0.096 -1.005 2.545 0.016 0.000 0.007
H16 -0.483 -1.759 1.061 -0.004 -0.005 0.001
H17 1.603 -0.051 1.117 5.811 -0.776 2.262
H18 -0.356 1.350 -1.746 0.000 -0.010 0.001
H19 0.301 -0.171 -3.940 0.000 -0.006 0.000
H20 1.723 -2.260 -2.903 -0.005 0.010 0.006